Vibrations, computed (isolated molecules, harmonic):

**COc1cnc(C(F)(F)F)cn1, C6H5F3N2O**

Frequencies (harmonic, cm-1): 37, 72, 134, 155, 188, 238, 248, 312, 404, 417, 443, 499, 538, 583, 624, 644, 666, 772, 806, 866, 932, 961, 1034, 1055, 1122, 1185, 1196, 1204, 1213, 1241, 1314, 1340, 1382, 1403, 1479, 1497, 1508, 1529, 1601, 1642, 3063, 3144, 3182, 3198, 3218
Zero-point energy: 3.117 eV
Entropy at 298.15 K (vibrations below 60 cm^-1 counted as 60): 419.5 J/(mol K)
Rotational constants (GHz): 2.698, 0.487, 0.446

**COc1cnc(Cl)cn1, C5H5ClN2O**

Frequencies (harmonic, cm-1): 82, 138, 201, 202, 322, 350, 376, 438, 528, 548, 641, 695, 778, 863, 917, 940, 1031, 1062, 1155, 1185, 1202, 1216, 1304, 1334, 1383, 1463, 1496, 1504, 1510, 1586, 1619, 3059, 3139, 3177, 3200, 3207
Zero-point energy: 2.719 eV
Entropy at 298.15 K (vibrations below 60 cm^-1 counted as 60): 369.5 J/(mol K)
Rotational constants (GHz): 5.098, 0.735, 0.645

**COc1cnc(N)cn1, C5H7N3O**

Frequencies (harmonic, cm-1): 88, 137, 209, 226, 300, 379, 391, 435, 438, 546, 591, 640, 654, 780, 793, 890, 898, 931, 1035, 1075, 1095, 1186, 1207, 1216, 1317, 1321, 1353, 1423, 1476, 1495, 1511, 1531, 1595, 1639, 1659, 3052, 3127, 3168, 3174, 3196, 3568, 3678
Zero-point energy: 3.436 eV
Entropy at 298.15 K (vibrations below 60 cm^-1 counted as 60): 367.2 J/(mol K)
Rotational constants (GHz): 5.146, 1.067, 0.889